**Conformers (computed, gas phase, atoms numbered as in the SMILES, hydrogens last, ±0.4 kJ/mol)**

CN(/C=C/N)CO

| conformer | shape | relative energy (kJ/mol) |
| --- | --- | --- |
| 1 | C1-N2-C3-C4 0°; C3-C4-N5-H13 -13°; C1-N2-C6-O7 62°; N2-C6-O7-H17 59° | 0.0 |
| 2 | C1-N2-C3-C4 -146°; C3-C4-N5-H13 -134°; C1-N2-C6-O7 66°; N2-C6-O7-H17 57° | 6.0 |
| 3 | C1-N2-C3-C4 8°; C3-C4-N5-H13 135°; C1-N2-C6-O7 66°; N2-C6-O7-H17 -175° | 9.5 |
| 4 | C1-N2-C3-C4 -131°; C3-C4-N5-H13 -12°; C1-N2-C6-O7 67°; N2-C6-O7-H17 -165° | 11.6 |

CN(/C=C\N)CO

| conformer | shape | relative energy (kJ/mol) |
| --- | --- | --- |
| 1 | C1-N2-C3-C4 149°; C3-C4-N5-H13 -23°; C1-N2-C6-O7 62°; N2-C6-O7-H17 71° | 0.0 |
| 2 | C1-N2-C3-C4 -143°; C3-C4-N5-H13 -86°; C1-N2-C6-O7 73°; N2-C6-O7-H17 77° | 0.7 |
| 3 | C1-N2-C3-C4 -180°; C3-C4-N5-H13 -20°; C1-N2-C6-O7 -126°; N2-C6-O7-H17 45°; hydrogen bond N5-H···O7 2.03 Å | 10.5 |

CN(/C=C/N)CS

| conformer | shape | relative energy (kJ/mol) |
| --- | --- | --- |
| 1 | C1-N2-C3-C4 0°; C3-C4-N5-H13 -138°; C1-N2-C6-S7 64°; N2-C6-S7-H17 63° | 0.0 |
| 2 | C1-N2-C3-C4 5°; C3-C4-N5-H13 14°; C1-N2-C6-S7 67°; N2-C6-S7-H17 -79° | 2.0 |
| 3 | C1-N2-C3-C4 -147°; C3-C4-N5-H13 11°; C1-N2-C6-S7 64°; N2-C6-S7-H17 61° | 4.8 |
| 4 | C1-N2-C3-C4 -139°; C3-C4-N5-H13 13°; C1-N2-C6-S7 67°; N2-C6-S7-H17 -87° | 7.7 |

CN(/C=C/N)C[N+](=O)[O-]

| conformer | shape | relative energy (kJ/mol) |
| --- | --- | --- |
| 1 | C1-N2-C3-C4 -2°; C3-C4-N5-H15 -14°; C1-N2-C6-N7 -73°; N2-C6-N7-O8 -172° | 0.0 |
| 2 | C1-N2-C3-C4 -146°; C3-C4-N5-H15 -15°; C1-N2-C6-N7 78°; N2-C6-N7-O8 153° | 1.3 |
| 3 | C1-N2-C3-C4 -3°; C3-C4-N5-H15 -141°; C1-N2-C6-N7 -72°; N2-C6-N7-O8 77° | 1.7 |
| 4 | C1-N2-C3-C4 0°; C3-C4-N5-H15 -138°; C1-N2-C6-N7 73°; N2-C6-N7-O8 -74° | 4.0 |
| 5 | C1-N2-C3-C4 142°; C3-C4-N5-H15 -143°; C1-N2-C6-N7 -78°; N2-C6-N7-O8 30° | 4.1 |

CN(/C=C\N)Cc1ccc(C#N)cc1

| conformer | shape | relative energy (kJ/mol) |
| --- | --- | --- |
| 1 | C1-N2-C3-C4 -156°; C3-C4-N5-H20 153°; C1-N2-C6-C7 70°; N2-C6-C7-C8 -151° | 0.0 |
| 2 | C1-N2-C3-C4 -153°; C3-C4-N5-H20 24°; C1-N2-C6-C7 67°; N2-C6-C7-C8 43° | 0.1 |
| 3 | C1-N2-C3-C4 152°; C3-C4-N5-H20 -25°; C1-N2-C6-C7 65°; N2-C6-C7-C8 87° | 0.4 |
| 4 | C1-N2-C3-C4 152°; C3-C4-N5-H20 -25°; C1-N2-C6-C7 63°; N2-C6-C7-C8 85° | 0.5 |
| 5 | C1-N2-C3-C4 109°; C3-C4-N5-H20 -18°; C1-N2-C6-C7 -176°; N2-C6-C7-C8 45° | 1.9 |

CN(/C=C\N)Cc1ccc([N+](=O)[O-])cc1

| conformer | shape | relative energy (kJ/mol) |
| --- | --- | --- |
| 1 | C1-N2-C3-C4 83°; C3-C4-N5-H21 151°; C1-N2-C6-C7 -170°; N2-C6-C7-C8 32°; C9-C10-N11-O12 -179° | 0.0 |
| 2 | C1-N2-C3-C4 -156°; C3-C4-N5-H21 24°; C1-N2-C6-C7 71°; N2-C6-C7-C8 -152°; C9-C10-N11-O12 -180° | 0.5 |
| 3 | C1-N2-C3-C4 -153°; C3-C4-N5-H21 24°; C1-N2-C6-C7 67°; N2-C6-C7-C8 43°; C9-C10-N11-O12 -179° | 0.6 |
| 4 | C1-N2-C3-C4 151°; C3-C4-N5-H21 -25°; C1-N2-C6-C7 63°; N2-C6-C7-C8 86°; C9-C10-N11-O12 180° | 1.0 |